## Proton affinities, computed (isolated molecules, 298.15 K, machine-learned potential, ±0.02 eV)

### C=NOC(=O)CCC#N

| ion formed | atom | proton affinity (eV) |
| --- | --- | --- |
| C=[NH+]OC(=O)CCC#N | N | 8.638 |
| C=NOC(=[OH+])CCC#N | O | 8.526 |
| C=NOC(=O)CCC#[NH+] | N | 8.466 |
| C=N[OH+]C(=O)CCC#N | O | 7.506 |

### C=NOC(=O)CCCO

| ion formed | atom | proton affinity (eV) |
| --- | --- | --- |
| C=NOC(=[OH+])CCCO | O | 9.329 |
| C=[NH+]OC(=O)CCCO | N | 9.070 |

### C=NOC(=O)CCN

| ion formed | atom | proton affinity (eV) |
| --- | --- | --- |
| C=NOC(=O)CC[NH3+] | N | 9.765 |
| C=[NH+]OC(=O)CCN | N | 8.962 |

### C=NOC(=O)CCO

| ion formed | atom | proton affinity (eV) |
| --- | --- | --- |
| C=NOC(=[OH+])CCO | O | 8.983 |
| C=[NH+]OC(=O)CCO | N | 8.831 |
| C=N[OH+]C(=O)CCO | O | 8.211 |

### C=NOC(=O)CF

| ion formed | atom | proton affinity (eV) |
| --- | --- | --- |
| C=[NH+]OC(=O)CF | N | 8.502 |
| C=NOC(=[OH+])CF | O | 8.423 |
| C=N[OH+]C(=O)CF | O | 7.411 |

### C=NOC(=O)CN

| ion formed | atom | proton affinity (eV) |
| --- | --- | --- |
| C=NOC(=[OH+])CN | O | 9.059 |
| C=[NH+]OC(=O)CN | N | 8.732 |

### C=NOC(=O)CP(C)C

| ion formed | atom | proton affinity (eV) |
| --- | --- | --- |
| C=NOC(=O)C[PH+](C)C | P | 9.896 |
| C=NOC(=[OH+])CP(C)C | O | 9.007 |
| C=[NH+]OC(=O)CP(C)C | N | 8.932 |

### C=NOC(=O)CS

| ion formed | atom | proton affinity (eV) |
| --- | --- | --- |
| C=[NH+]OC(=O)CS | N | 8.729 |
| C=NOC(=[OH+])CS | O | 8.725 |

### C=NOC(=O)CS(C)=O

| ion formed | atom | proton affinity (eV) |
| --- | --- | --- |
| C=NOC(=O)CS(C)=[OH+] | O | 9.338 |
| C=[NH+]OC(=O)CS(C)=O | N | 8.844 |

### C=NOC(=O)C[N+](=O)[O-]

| ion formed | atom | proton affinity (eV) |
| --- | --- | --- |
| C=[NH+]OC(=O)C[N+](=O)[O-] | N | 8.334 |
| C=NOC(=[OH+])C[N+](=O)[O-] | O | 8.308 |

### CC(=O)ON=CBr

| ion formed | atom | proton affinity (eV) |
| --- | --- | --- |
| CC(=O)O[NH+]=CBr | N | 8.660 |

### CC(=O)ON=CC(N)=O

| ion formed | atom | proton affinity (eV) |
| --- | --- | --- |
| CC(=O)ON=CC(N)=[OH+] | O | 8.933 |
| CC(=O)O[NH+]=CC(N)=O | N | 8.784 |
| CC(=[OH+])ON=CC(N)=O | O | 8.512 |